## Computed bond lengths and angles (gas phase, atoms numbered as in the SMILES, hydrogens last)

### C[C@H](/C=C/c1ccnnc1)N(N)COc1cnncn1

{"bond": "C1-C2", "length_angstrom": 1.525}
{"bond": "C2-C3", "length_angstrom": 1.499}
{"bond": "C3=C4", "length_angstrom": 1.336}
{"bond": "C4-C5", "length_angstrom": 1.465}
{"bond": "C5:C6", "length_angstrom": 1.385}
{"bond": "C6:C7", "length_angstrom": 1.390}
{"bond": "C7:N8", "length_angstrom": 1.333}
{"bond": "N8:N9", "length_angstrom": 1.332}
{"bond": "N9:C10", "length_angstrom": 1.329}
{"bond": "C2-N11", "length_angstrom": 1.471}
{"bond": "N11-N12", "length_angstrom": 1.423}
{"bond": "N11-C13", "length_angstrom": 1.412}
{"bond": "C13-O14", "length_angstrom": 1.467}
{"bond": "O14-C15", "length_angstrom": 1.327}
{"bond": "C15:C16", "length_angstrom": 1.413}
{"bond": "C16:N17", "length_angstrom": 1.312}
{"bond": "N17:N18", "length_angstrom": 1.349}
{"bond": "N18:C19", "length_angstrom": 1.317}
{"bond": "C19:N20", "length_angstrom": 1.348}
{"bond": "C10:C5", "length_angstrom": 1.400}
{"bond": "N20:C15", "length_angstrom": 1.312}
{"bond": "C1-H21", "length_angstrom": 1.088}
{"bond": "C1-H22", "length_angstrom": 1.090}
{"bond": "C1-H23", "length_angstrom": 1.088}
{"bond": "C2-H24", "length_angstrom": 1.099}
{"bond": "C3-H25", "length_angstrom": 1.086}
{"bond": "C4-H26", "length_angstrom": 1.085}
{"bond": "C6-H27", "length_angstrom": 1.081}
{"bond": "C7-H28", "length_angstrom": 1.081}
{"bond": "C10-H29", "length_angstrom": 1.083}
{"bond": "N12-H30", "length_angstrom": 1.011}
{"bond": "N12-H31", "length_angstrom": 1.018}
{"bond": "C13-H32", "length_angstrom": 1.085}
{"bond": "C13-H33", "length_angstrom": 1.084}
{"bond": "C16-H34", "length_angstrom": 1.081}
{"bond": "C19-H35", "length_angstrom": 1.081}

{"angle": "C1-C2-C3", "value_degrees": 109.4}
{"angle": "C1-C2-N11", "value_degrees": 111.7}
{"angle": "C3-C2-N11", "value_degrees": 108.0}
{"angle": "C2-C3-C4", "value_degrees": 124.2}
{"angle": "C3-C4-C5", "value_degrees": 125.3}
{"angle": "C4-C5-C6", "value_degrees": 124.9}
{"angle": "C4-C5-C10", "value_degrees": 119.8}
{"angle": "C6-C5-C10", "value_degrees": 115.2}
{"angle": "C5-C6-C7", "value_degrees": 117.6}
{"angle": "C6-C7-N8", "value_degrees": 124.2}
{"angle": "C7-N8-N9", "value_degrees": 118.8}
{"angle": "N8-N9-C10", "value_degrees": 119.4}
{"angle": "N9-C10-C5", "value_degrees": 124.8}
{"angle": "C2-N11-N12", "value_degrees": 113.1}

### C[C@H](/C=C\c1ccnnc1)N(N)COc1cnncn1

{"bond": "C1-C2", "length_angstrom": 1.525}
{"bond": "C2-C3", "length_angstrom": 1.500}
{"bond": "C3=C4", "length_angstrom": 1.337}
{"bond": "C4-C5", "length_angstrom": 1.472}
{"bond": "C5:C6", "length_angstrom": 1.383}
{"bond": "C6:C7", "length_angstrom": 1.392}
{"bond": "C7:N8", "length_angstrom": 1.330}
{"bond": "N8:N9", "length_angstrom": 1.334}
{"bond": "N9:C10", "length_angstrom": 1.328}
{"bond": "C2-N11", "length_angstrom": 1.474}
{"bond": "N11-N12", "length_angstrom": 1.428}
{"bond": "N11-C13", "length_angstrom": 1.413}
{"bond": "C13-O14", "length_angstrom": 1.467}
{"bond": "O14-C15", "length_angstrom": 1.330}
{"bond": "C15:C16", "length_angstrom": 1.412}
{"bond": "C16:N17", "length_angstrom": 1.312}
{"bond": "N17:N18", "length_angstrom": 1.348}
{"bond": "N18:C19", "length_angstrom": 1.317}
{"bond": "C19:N20", "length_angstrom": 1.348}
{"bond": "C10:C5", "length_angstrom": 1.401}
{"bond": "N20:C15", "length_angstrom": 1.311}
{"bond": "C1-H21", "length_angstrom": 1.088}
{"bond": "C1-H22", "length_angstrom": 1.089}
{"bond": "C1-H23", "length_angstrom": 1.090}
{"bond": "C2-H24", "length_angstrom": 1.093}
{"bond": "C3-H25", "length_angstrom": 1.085}
{"bond": "C4-H26", "length_angstrom": 1.084}
{"bond": "C6-H27", "length_angstrom": 1.081}
{"bond": "C7-H28", "length_angstrom": 1.082}
{"bond": "C10-H29", "length_angstrom": 1.083}
{"bond": "N12-H30", "length_angstrom": 1.011}
{"bond": "N12-H31", "length_angstrom": 1.016}
{"bond": "C13-H32", "length_angstrom": 1.087}
{"bond": "C13-H33", "length_angstrom": 1.084}
{"bond": "C16-H34", "length_angstrom": 1.080}
{"bond": "C19-H35", "length_angstrom": 1.081}

{"angle": "C1-C2-C3", "value_degrees": 108.4}
{"angle": "C1-C2-N11", "value_degrees": 111.3}
{"angle": "C3-C2-N11", "value_degrees": 108.4}
{"angle": "C2-C3-C4", "value_degrees": 127.3}
{"angle": "C3-C4-C5", "value_degrees": 126.4}
{"angle": "C4-C5-C6", "value_degrees": 123.8}
{"angle": "C4-C5-C10", "value_degrees": 120.6}
{"angle": "C6-C5-C10", "value_degrees": 115.5}
{"angle": "C5-C6-C7", "value_degrees": 117.4}
{"angle": "C6-C7-N8", "value_degrees": 124.2}
{"angle": "C7-N8-N9", "value_degrees": 118.8}
{"angle": "N8-N9-C10", "value_degrees": 119.4}
{"angle": "N9-C10-C5", "value_degrees": 124.6}
{"angle": "C2-N11-N12", "value_degrees": 109.3}

### CC(/C=C\c1cnns1)=C/[C@H]1S[C@]1(OCS(N)(=O)=O)C(C)(C)Cl

{"bond": "C1-C2", "length_angstrom": 1.503}
{"bond": "C2-C3", "length_angstrom": 1.473}
{"bond": "C3=C4", "length_angstrom": 1.344}
{"bond": "C4-C5", "length_angstrom": 1.460}
{"bond": "C5:C6", "length_angstrom": 1.376}
{"bond": "C6:N7", "length_angstrom": 1.360}
{"bond": "N7:N8", "length_angstrom": 1.288}
{"bond": "N8:S9", "length_angstrom": 1.684}
{"bond": "C2=C10", "length_angstrom": 1.344}
{"bond": "C10-C11", "length_angstrom": 1.466}
{"bond": "C11-S12", "length_angstrom": 1.852}
{"bond": "S12-C13", "length_angstrom": 1.800}
{"bond": "C13-O14", "length_angstrom": 1.399}
{"bond": "O14-C15", "length_angstrom": 1.400}
{"bond": "C15-S16", "length_angstrom": 1.790}
{"bond": "S16-N17", "length_angstrom": 1.640}
{"bond": "S16=O18", "length_angstrom": 1.426}
{"bond": "S16=O19", "length_angstrom": 1.429}
{"bond": "C13-C20", "length_angstrom": 1.528}
{"bond": "C20-C21", "length_angstrom": 1.518}
{"bond": "C20-C22", "length_angstrom": 1.521}
{"bond": "C20-Cl23", "length_angstrom": 1.815}
{"bond": "S9:C5", "length_angstrom": 1.698}
{"bond": "C13-C11", "length_angstrom": 1.490}
{"bond": "C1-H24", "length_angstrom": 1.087}
{"bond": "C1-H25", "length_angstrom": 1.092}
{"bond": "C1-H26", "length_angstrom": 1.091}
{"bond": "C3-H27", "length_angstrom": 1.086}
{"bond": "C4-H28", "length_angstrom": 1.083}
{"bond": "C6-H29", "length_angstrom": 1.077}
{"bond": "C10-H30", "length_angstrom": 1.082}
{"bond": "C11-H31", "length_angstrom": 1.081}
{"bond": "C15-H32", "length_angstrom": 1.090}
{"bond": "C15-H33", "length_angstrom": 1.089}
{"bond": "N17-H34", "length_angstrom": 1.009}
{"bond": "N17-H35", "length_angstrom": 1.009}
{"bond": "C21-H36", "length_angstrom": 1.090}
{"bond": "C21-H37", "length_angstrom": 1.087}
{"bond": "C21-H38", "length_angstrom": 1.088}
{"bond": "C22-H39", "length_angstrom": 1.086}
{"bond": "C22-H40", "length_angstrom": 1.088}
{"bond": "C22-H41", "length_angstrom": 1.092}

{"angle": "C1-C2-C3", "value_degrees": 114.9}
{"angle": "C1-C2-C10", "value_degrees": 120.6}
{"angle": "C3-C2-C10", "value_degrees": 124.4}
{"angle": "C2-C3-C4", "value_degrees": 128.5}
{"angle": "C3-C4-C5", "value_degrees": 126.4}
{"angle": "C4-C5-C6", "value_degrees": 130.5}
{"angle": "C4-C5-S9", "value_degrees": 123.0}
{"angle": "C6-C5-S9", "value_degrees": 106.4}
{"angle": "C5-C6-N7", "value_degrees": 114.8}
{"angle": "C6-N7-N8", "value_degrees": 114.1}
{"angle": "N7-N8-S9", "value_degrees": 111.0}
{"angle": "N8-S9-C5", "value_degrees": 93.6}
{"angle": "C2-C10-C11", "value_degrees": 124.6}
{"angle": "C10-C11-S12", "value_degrees": 116.9}

### C[C@H](/C=C/c1csc(N)c1)c1ccccn1

{"bond": "C1-C2", "length_angstrom": 1.531}
{"bond": "C2-C3", "length_angstrom": 1.501}
{"bond": "C3=C4", "length_angstrom": 1.338}
{"bond": "C4-C5", "length_angstrom": 1.458}
{"bond": "C5:C6", "length_angstrom": 1.368}
{"bond": "C6:S7", "length_angstrom": 1.720}
{"bond": "S7:C8", "length_angstrom": 1.729}
{"bond": "C8-N9", "length_angstrom": 1.397}
{"bond": "C8:C10", "length_angstrom": 1.362}
{"bond": "C2-C11", "length_angstrom": 1.512}
{"bond": "C11:C12", "length_angstrom": 1.394}
{"bond": "C12:C13", "length_angstrom": 1.388}
{"bond": "C13:C14", "length_angstrom": 1.388}
{"bond": "C14:C15", "length_angstrom": 1.389}
{"bond": "C15:N16", "length_angstrom": 1.334}
{"bond": "C10:C5", "length_angstrom": 1.434}
{"bond": "N16:C11", "length_angstrom": 1.339}
{"bond": "C1-H17", "length_angstrom": 1.089}
{"bond": "C1-H18", "length_angstrom": 1.090}
{"bond": "C1-H19", "length_angstrom": 1.089}
{"bond": "C2-H20", "length_angstrom": 1.092}
{"bond": "C3-H21", "length_angstrom": 1.084}
{"bond": "C4-H22", "length_angstrom": 1.086}
{"bond": "C6-H23", "length_angstrom": 1.077}
{"bond": "N9-H24", "length_angstrom": 1.008}
{"bond": "N9-H25", "length_angstrom": 1.008}
{"bond": "C10-H26", "length_angstrom": 1.080}
{"bond": "C12-H27", "length_angstrom": 1.081}
{"bond": "C13-H28", "length_angstrom": 1.081}
{"bond": "C14-H29", "length_angstrom": 1.080}
{"bond": "C15-H30", "length_angstrom": 1.083}

{"angle": "C1-C2-C3", "value_degrees": 110.9}
{"angle": "C1-C2-C11", "value_degrees": 110.3}
{"angle": "C3-C2-C11", "value_degrees": 109.8}
{"angle": "C2-C3-C4", "value_degrees": 123.8}
{"angle": "C3-C4-C5", "value_degrees": 125.5}
{"angle": "C4-C5-C6", "value_degrees": 122.6}
{"angle": "C4-C5-C10", "value_degrees": 125.6}
{"angle": "C6-C5-C10", "value_degrees": 111.8}
{"angle": "C5-C6-S7", "value_degrees": 112.2}
{"angle": "C6-S7-C8", "value_degrees": 91.5}
{"angle": "S7-C8-N9", "value_degrees": 119.6}
{"angle": "S7-C8-C10", "value_degrees": 111.6}
{"angle": "N9-C8-C10", "value_degrees": 128.7}
{"angle": "C8-C10-C5", "value_degrees": 112.8}

### C[C@H](/C=C/c1nccnn1)[C@H]1CC[C@H]2CCCC[C@H]2C1

{"bond": "C1-C2", "length_angstrom": 1.531}
{"bond": "C2-C3", "length_angstrom": 1.496}
{"bond": "C3=C4", "length_angstrom": 1.337}
{"bond": "C4-C5", "length_angstrom": 1.463}
{"bond": "C5:N6", "length_angstrom": 1.348}
{"bond": "N6:C7", "length_angstrom": 1.317}
{"bond": "C7:C8", "length_angstrom": 1.395}
{"bond": "C8:N9", "length_angstrom": 1.325}
{"bond": "N9:N10", "length_angstrom": 1.330}
{"bond": "C2-C11", "length_angstrom": 1.538}
{"bond": "C11-C12", "length_angstrom": 1.524}
{"bond": "C12-C13", "length_angstrom": 1.534}
{"bond": "C13-C14", "length_angstrom": 1.537}
{"bond": "C14-C15", "length_angstrom": 1.530}
{"bond": "C15-C16", "length_angstrom": 1.527}
{"bond": "C16-C17", "length_angstrom": 1.525}
{"bond": "C17-C18", "length_angstrom": 1.525}
{"bond": "C18-C19", "length_angstrom": 1.529}
{"bond": "C19-C20", "length_angstrom": 1.545}
{"bond": "N10:C5", "length_angstrom": 1.340}
{"bond": "C20-C11", "length_angstrom": 1.534}
{"bond": "C19-C14", "length_angstrom": 1.533}
{"bond": "C1-H21", "length_angstrom": 1.089}
{"bond": "C1-H22", "length_angstrom": 1.088}
{"bond": "C1-H23", "length_angstrom": 1.092}
{"bond": "C2-H24", "length_angstrom": 1.096}
{"bond": "C3-H25", "length_angstrom": 1.087}
{"bond": "C4-H26", "length_angstrom": 1.082}
{"bond": "C7-H27", "length_angstrom": 1.083}
{"bond": "C8-H28", "length_angstrom": 1.080}
{"bond": "C11-H29", "length_angstrom": 1.098}
{"bond": "C12-H30", "length_angstrom": 1.095}
{"bond": "C12-H31", "length_angstrom": 1.090}
{"bond": "C13-H32", "length_angstrom": 1.091}
{"bond": "C13-H33", "length_angstrom": 1.092}
{"bond": "C14-H34", "length_angstrom": 1.094}
{"bond": "C15-H35", "length_angstrom": 1.093}
{"bond": "C15-H36", "length_angstrom": 1.094}
{"bond": "C16-H37", "length_angstrom": 1.091}
{"bond": "C16-H38", "length_angstrom": 1.093}
{"bond": "C17-H39", "length_angstrom": 1.091}
{"bond": "C17-H40", "length_angstrom": 1.095}
{"bond": "C18-H41", "length_angstrom": 1.094}
{"bond": "C18-H42", "length_angstrom": 1.093}
{"bond": "C19-H43", "length_angstrom": 1.095}
{"bond": "C20-H44", "length_angstrom": 1.096}
{"bond": "C20-H45", "length_angstrom": 1.090}

{"angle": "C1-C2-C3", "value_degrees": 108.7}
{"angle": "C1-C2-C11", "value_degrees": 112.3}
{"angle": "C3-C2-C11", "value_degrees": 110.6}
{"angle": "C2-C3-C4", "value_degrees": 125.0}
{"angle": "C3-C4-C5", "value_degrees": 123.4}
{"angle": "C4-C5-N6", "value_degrees": 119.1}
{"angle": "C4-C5-N10", "value_degrees": 115.5}
{"angle": "N6-C5-N10", "value_degrees": 125.4}
{"angle": "C5-N6-C7", "value_degrees": 115.0}
{"angle": "N6-C7-C8", "value_degrees": 121.0}
{"angle": "C7-C8-N9", "value_degrees": 121.3}
{"angle": "C8-N9-N10", "value_degrees": 118.3}
{"angle": "N9-N10-C5", "value_degrees": 118.9}
{"angle": "C2-C11-C12", "value_degrees": 111.7}

### C[C@H](/C=C/c1nccnn1)[C@H]1CC[C@@H]2CCCC[C@@H]2C1

{"bond": "C1-C2", "length_angstrom": 1.529}
{"bond": "C2-C3", "length_angstrom": 1.495}
{"bond": "C3=C4", "length_angstrom": 1.337}
{"bond": "C4-C5", "length_angstrom": 1.462}
{"bond": "C5:N6", "length_angstrom": 1.348}
{"bond": "N6:C7", "length_angstrom": 1.318}
{"bond": "C7:C8", "length_angstrom": 1.395}
{"bond": "C8:N9", "length_angstrom": 1.326}
{"bond": "N9:N10", "length_angstrom": 1.330}
{"bond": "C2-C11", "length_angstrom": 1.544}
{"bond": "C11-C12", "length_angstrom": 1.537}
{"bond": "C12-C13", "length_angstrom": 1.524}
{"bond": "C13-C14", "length_angstrom": 1.531}
{"bond": "C14-C15", "length_angstrom": 1.523}
{"bond": "C15-C16", "length_angstrom": 1.534}
{"bond": "C16-C17", "length_angstrom": 1.537}
{"bond": "C17-C18", "length_angstrom": 1.523}
{"bond": "C18-C19", "length_angstrom": 1.532}
{"bond": "C19-C20", "length_angstrom": 1.525}
{"bond": "N10:C5", "length_angstrom": 1.340}
{"bond": "C20-C11", "length_angstrom": 1.539}
{"bond": "C19-C14", "length_angstrom": 1.551}
{"bond": "C1-H21", "length_angstrom": 1.090}
{"bond": "C1-H22", "length_angstrom": 1.089}
{"bond": "C1-H23", "length_angstrom": 1.091}
{"bond": "C2-H24", "length_angstrom": 1.094}
{"bond": "C3-H25", "length_angstrom": 1.085}
{"bond": "C4-H26", "length_angstrom": 1.082}
{"bond": "C7-H27", "length_angstrom": 1.083}
{"bond": "C8-H28", "length_angstrom": 1.080}
{"bond": "C11-H29", "length_angstrom": 1.095}
{"bond": "C12-H30", "length_angstrom": 1.094}
{"bond": "C12-H31", "length_angstrom": 1.090}
{"bond": "C13-H32", "length_angstrom": 1.095}
{"bond": "C13-H33", "length_angstrom": 1.091}
{"bond": "C14-H34", "length_angstrom": 1.095}
{"bond": "C15-H35", "length_angstrom": 1.094}
{"bond": "C15-H36", "length_angstrom": 1.092}
{"bond": "C16-H37", "length_angstrom": 1.091}
{"bond": "C16-H38", "length_angstrom": 1.091}
{"bond": "C17-H39", "length_angstrom": 1.090}
{"bond": "C17-H40", "length_angstrom": 1.093}
{"bond": "C18-H41", "length_angstrom": 1.092}
{"bond": "C18-H42", "length_angstrom": 1.095}
{"bond": "C19-H43", "length_angstrom": 1.094}
{"bond": "C20-H44", "length_angstrom": 1.094}
{"bond": "C20-H45", "length_angstrom": 1.093}

{"angle": "C1-C2-C3", "value_degrees": 110.4}
{"angle": "C1-C2-C11", "value_degrees": 111.4}
{"angle": "C3-C2-C11", "value_degrees": 112.0}
{"angle": "C2-C3-C4", "value_degrees": 124.3}
{"angle": "C3-C4-C5", "value_degrees": 123.2}
{"angle": "C4-C5-N6", "value_degrees": 119.1}
{"angle": "C4-C5-N10", "value_degrees": 115.5}
{"angle": "N6-C5-N10", "value_degrees": 125.4}
{"angle": "C5-N6-C7", "value_degrees": 115.0}
{"angle": "N6-C7-C8", "value_degrees": 121.0}
{"angle": "C7-C8-N9", "value_degrees": 121.4}
{"angle": "C8-N9-N10", "value_degrees": 118.3}
{"angle": "N9-N10-C5", "value_degrees": 118.9}
{"angle": "C2-C11-C12", "value_degrees": 113.5}